# Computed geometry of N#Cc1ccc(CP)cc1, C8H8NP (isolated molecules, Å, at the energy minimum)

Rotational constants (GHz): 3.692, 0.509, 0.486

18
N#Cc1ccc(CP)cc1 C8H8NP
C -0.5070 1.0998 0.2589
H -1.6648 0.9698 -2.1439
C 0.3434 -1.3879 1.1623
C -0.4999 0.0159 -0.6207
C 0.3327 -0.2947 2.0301
C 0.7580 -0.4543 3.3899
P 0.4742 0.6493 -3.2086
H 0.6723 -2.3521 1.5213
H -0.1055 1.7945 2.2517
N 1.1030 -0.5826 4.4881
C -0.0712 -1.2265 -0.1504
H -0.8400 2.0682 -0.0906
C -0.0959 0.9530 1.5745
H 1.3996 -0.3135 -2.7460
H -1.3484 -0.7284 -2.4401
C -0.9090 0.1896 -2.0491
H -0.0638 -2.0765 -0.8200
H 1.0225 1.6764 -2.4075